# Enthalpies of homolysis (computed, gas phase, 298.15 K, from a machine-learned potential, ±0.02 eV)

## N=C(CN)CCC(=O)O

bond: radicals formed, enthalpy of homolysis (eV)
C-O: N=C(CN)CC[C]=O + hydroxyl radical ([OH]), 4.801
O-H: N=C(CN)CCC([O])=O + hydrogen atom ([H]), 4.786
N-H: [NH]CC(=N)CCC(=O)O + hydrogen atom ([H]), 4.374
C-H: N=C(CN)C[CH]C(=O)O + hydrogen atom ([H]), 4.172
C-C: [CH2]CC(=N)CN + O=[C]O, 4.141
N-H: [N]=C(CN)CCC(=O)O + hydrogen atom ([H]), 4.052
C-C: N=[C]CN + [CH2]CC(=O)O, 3.947
C-H: N=C([CH]CC(=O)O)CN + hydrogen atom ([H]), 3.892
C-C: N=[C]CCC(=O)O + [CH2]N, 3.645
C-H: N=C([CH]N)CCC(=O)O + hydrogen atom ([H]), 3.536
C-C: [CH2]C(=N)CN + [CH2]C(=O)O, 3.463
C-N: [CH2]C(=N)CCC(=O)O + amino radical ([NH2]), 3.431

## CCC(C)(C)c1ccc(OC)cc1

C-H: CCC(C)(C)c1c[c]c(OC)cc1 + hydrogen atom ([H]), 4.867
C-H: CCC(C)(C)c1[c]cc(OC)cc1 + hydrogen atom ([H]), 4.818
C-H: [CH2]C(C)(CC)c1ccc(OC)cc1 + hydrogen atom ([H]), 4.424
C-O: CCC(C)(C)c1cc[c]cc1 + methoxy radical (C[O]), 4.416
C-H: [CH2]CC(C)(C)c1ccc(OC)cc1 + hydrogen atom ([H]), 4.373
C-C: CC[C](C)C + COc1cc[c]cc1, 4.315
C-H: C[CH]C(C)(C)c1ccc(OC)cc1 + hydrogen atom ([H]), 4.280
C-H: [CH2]Oc1ccc(C(C)(C)CC)cc1 + hydrogen atom ([H]), 4.224
C-C: methyl radical ([CH3]) + [CH2]C(C)(C)c1ccc(OC)cc1, 3.894
C-C: CC[C](C)c1ccc(OC)cc1 + methyl radical ([CH3]), 3.287
C-C: ethyl radical ([CH2]C) + COc1ccc([C](C)C)cc1, 3.237
C-O: CCC(C)(C)c1ccc([O])cc1 + methyl radical ([CH3]), 2.762

## CCc1cccc(C(=O)CCl)c1

C-H: CCc1c[c]cc(C(=O)CCl)c1 + hydrogen atom ([H]), 4.890
C-H: CCc1[c]ccc(C(=O)CCl)c1 + hydrogen atom ([H]), 4.886
C-H: CCc1cc[c]c(C(=O)CCl)c1 + hydrogen atom ([H]), 4.872
C-H: CCc1[c]c(C(=O)CCl)ccc1 + hydrogen atom ([H]), 4.852
C-C: ethyl radical ([CH2]C) + O=C(CCl)c1c[c]ccc1, 4.454
C-H: [CH2]Cc1cccc(C(=O)CCl)c1 + hydrogen atom ([H]), 4.412
C-C: CCc1c[c]ccc1 + O=[C]CCl, 4.230
C-H: CCc1cccc(C(=O)[CH]Cl)c1 + hydrogen atom ([H]), 3.910
C-H: C[CH]c1cccc(C(=O)CCl)c1 + hydrogen atom ([H]), 3.797
C-C: CCc1cccc([C]=O)c1 + [CH2]Cl, 3.440
C-C: methyl radical ([CH3]) + [CH2]c1cccc(C(=O)CCl)c1, 3.381
C-Cl: [CH2]C(=O)c1cccc(CC)c1 + chlorine atom ([Cl]), 3.279

## OB(O)C1=NOCC1

B-O: hydroxyl radical ([OH]) + O[B]C1=NOCC1, 6.601
C-B: O[B]O + [C]1=NOCC1, 5.309
O-H: [O]B(O)C1=NOCC1 + hydrogen atom ([H]), 5.119
C-H: OB(O)C1=NO[CH]C1 + hydrogen atom ([H]), 4.057
C-H: OB(O)C1=NOC[CH]1 + hydrogen atom ([H]), 3.626

## CC(CC=O)c1ccc([N+](=O)[O-])cc1

C-H: CC(CC=O)c1c[c]c([N+](=O)[O-])cc1 + hydrogen atom ([H]), 4.998
C-H: CC(CC=O)c1[c]cc([N+](=O)[O-])cc1 + hydrogen atom ([H]), 4.870
C-C: C[CH]CC=O + O=[N+]([O-])c1cc[c]cc1, 4.420
C-H: [CH2]C(CC=O)c1ccc([N+](=O)[O-])cc1 + hydrogen atom ([H]), 4.406
C-H: CC([CH]C=O)c1ccc([N+](=O)[O-])cc1 + hydrogen atom ([H]), 3.950
C-H: CC(C[C]=O)c1ccc([N+](=O)[O-])cc1 + hydrogen atom ([H]), 3.883
C-H: C[C](CC=O)c1ccc([N+](=O)[O-])cc1 + hydrogen atom ([H]), 3.761
C-C: [CH2]C(C)c1ccc([N+](=O)[O-])cc1 + formyl radical ([CH]=O), 3.624
C-C: methyl radical ([CH3]) + O=CC[CH]c1ccc([N+](=O)[O-])cc1, 3.317
C-N: CC(CC=O)c1cc[c]cc1 + O=[N+][O-], 3.222
C-C: C[CH]c1ccc([N+](=O)[O-])cc1 + [CH2]C=O, 2.973

## C#CCN(C)C(=O)CP(C)C

C-H: [C]#CCN(C)C(=O)CP(C)C + hydrogen atom ([H]), 5.778
C-C: [C]#C + [CH2]N(C)C(=O)CP(C)C, 5.029
C-H: C#CCN(C)C(=O)CP([CH2])C + hydrogen atom ([H]), 4.246
C-H: C#CCN([CH2])C(=O)CP(C)C + hydrogen atom ([H]), 4.076
C-H: C#CCN(C)C(=O)[CH]P(C)C + hydrogen atom ([H]), 3.985
C-N: C#CC[N]C + CP(C)C[C]=O, 3.966
C-N: C#CC[N]C(=O)CP(C)C + methyl radical ([CH3]), 3.891
C-C: C#CCN(C)[C]=O + [CH2]P(C)C, 3.571
C-H: C#C[CH]N(C)C(=O)CP(C)C + hydrogen atom ([H]), 3.560
C-N: C#C[CH2] + C[N]C(=O)CP(C)C, 3.314
C-P: C#CCN(C)C(=O)C[P]C + methyl radical ([CH3]), 3.229
C-P: C#CCN(C)C([CH2])=O + C[P]C, 3.113

## COC(=O)CC(=O)Nc1ccccc1

C-H: COC(=O)CC(=O)Nc1[c]cccc1 + hydrogen atom ([H]), 4.918
C-H: COC(=O)CC(=O)Nc1cc[c]cc1 + hydrogen atom ([H]), 4.916
C-N: COC(=O)CC([NH])=O + phenyl radical ([c]1ccccc1), 4.898
C-H: COC(=O)CC(=O)Nc1c[c]ccc1 + hydrogen atom ([H]), 4.879
C-O: methoxy radical (C[O]) + O=[C]CC(=O)Nc1ccccc1, 4.425
C-H: [CH2]OC(=O)CC(=O)Nc1ccccc1 + hydrogen atom ([H]), 4.341
N-H: COC(=O)CC(=O)[N]c1ccccc1 + hydrogen atom ([H]), 4.282
C-H: COC(=O)[CH]C(=O)Nc1ccccc1 + hydrogen atom ([H]), 3.996
C-C: CO[C]=O + [CH2]C(=O)Nc1ccccc1, 3.938
C-O: methyl radical ([CH3]) + [O]C(=O)CC(=O)Nc1ccccc1, 3.925
C-N: COC(=O)C[C]=O + [NH]c1ccccc1, 3.778
C-C: [CH2]C(=O)OC + O=[C]Nc1ccccc1, 3.672

## N#CCC1C(=O)NC1Cl

C-C: [C]#N + [CH2]C1C(=O)NC1Cl, 5.144
N-H: N#CCC1C(=O)[N]C1Cl + hydrogen atom ([H]), 4.876
C-H: N#CC[C]1C(=O)NC1Cl + hydrogen atom ([H]), 4.300
C-H: N#CCC1[C](Cl)NC1=O + hydrogen atom ([H]), 4.247
C-H: N#C[CH]C1C(=O)NC1Cl + hydrogen atom ([H]), 4.024
C-Cl: N#CCC1[CH]NC1=O + chlorine atom ([Cl]), 3.622
C-C: [CH2]C#N + O=C1[CH]C(Cl)N1, 3.599